Geometry of CNc1ccc(/C=C\c2ccccc2)cn1, C14H14N2 (calculated, isolated molecules, Å, at the energy minimum):

Rotational constants (GHz): 1.259, 0.262, 0.231

30
CNc1ccc(/C=C\c2ccccc2)cn1 C14H14N2
C -2.4279 -3.9787 2.3193
N -1.4496 -2.9140 2.3966
C -1.4112 -1.9346 1.4381
C -0.6395 -0.7714 1.6435
C -0.5694 0.1639 0.6411
C -1.2593 -0.0520 -0.5661
C -1.2730 0.8908 -1.6886
C -0.3243 1.7629 -2.0706
C 1.0380 1.9156 -1.5290
C 1.5617 3.1939 -1.3184
C 2.8503 3.3643 -0.8253
C 3.6441 2.2557 -0.5526
C 3.1422 0.9778 -0.7825
C 1.8521 0.8090 -1.2677
C -2.0207 -1.2111 -0.6378
N -2.1060 -2.1410 0.3217
H -3.4537 -3.6058 2.3516
H -2.2627 -4.6556 3.1533
H -2.3020 -4.5247 1.3892
H -1.1687 -2.6263 3.3157
H -0.1177 -0.6247 2.5795
H 0.0063 1.0672 0.7850
H -2.1867 0.8838 -2.2731
H -0.5745 2.4329 -2.8855
H 0.9478 4.0586 -1.5344
H 3.2348 4.3608 -0.6593
H 4.6482 2.3857 -0.1744
H 3.7593 0.1114 -0.5895
H 1.4675 -0.1852 -1.4501
H -2.6053 -1.4092 -1.5295